**Acidities, computed (gas phase, 298.15 K, ±1.8 kJ/mol)**

**Nc1nc[nH]n1**

ion formed	atom	deprotonation enthalpy (kJ/mol)
Nc1nc[n-]n1	N	1450.1
[NH-]c1nc[nH]n1	N	1558.9

**CCC(O)(C#N)C(N)=O**

ion formed	atom	deprotonation enthalpy (kJ/mol)
CCC(O)(C#N)C([NH-])=O	N	1414.0
CCC([O-])(C#N)C(N)=O	O	1433.7

**CC(=O)NC1C2CC21**

ion formed	atom	deprotonation enthalpy (kJ/mol)
CC(=O)[N-]C1C2CC21	N	1489.6
[CH2-]C(=O)NC1C2CC21	C	1569.5

**CC(=O)OC=O**

ion formed	atom	deprotonation enthalpy (kJ/mol)
[CH2-]C(=O)OC=O	C	1472.4